**Enthalpies of isomers (calculated, isolated molecules, 298.15 K)**

C4H8O2S2 (±0.8 kJ/mol)

{"isomer": "C[S@@](=O)/C=C(/O)CS", "delta_h_relative_to_the_lowest_isomer_listed_kj_per_mol": 28.8}
{"isomer": "C[S@@](=O)/C=C(\\O)CS", "delta_h_relative_to_the_lowest_isomer_listed_kj_per_mol": 0.0}

C5H12O3 (±1.5 kJ/mol)

{"isomer": "COOCCCCO", "delta_h_relative_to_the_lowest_isomer_listed_kj_per_mol": 270.8}
{"isomer": "COCOCCCO", "delta_h_relative_to_the_lowest_isomer_listed_kj_per_mol": 62.2}
{"isomer": "COCC[C@@H](O)OC", "delta_h_relative_to_the_lowest_isomer_listed_kj_per_mol": 44.8}
{"isomer": "OCCC[C@@H](O)CO", "delta_h_relative_to_the_lowest_isomer_listed_kj_per_mol": 0.0}

C9H13NO3 (±1 kJ/mol)

{"isomer": "O=C(CC1CCC1)O/N=C\\[C@@H]1CO1", "delta_h_relative_to_the_lowest_isomer_listed_kj_per_mol": 3.4}
{"isomer": "O=C(CC1CCC1)O/N=C/[C@@H]1CO1", "delta_h_relative_to_the_lowest_isomer_listed_kj_per_mol": 0.0}

C6H10O2 (±1.5 kJ/mol)

{"isomer": "COCCC(C)=C=O", "delta_h_relative_to_the_lowest_isomer_listed_kj_per_mol": 114.6}
{"isomer": "C=CCC(=O)OCC", "delta_h_relative_to_the_lowest_isomer_listed_kj_per_mol": 0.0}

C12H9NO (±1 kJ/mol)

{"isomer": "C#C/C=C\\OCc1ccc(C#N)cc1", "delta_h_relative_to_the_lowest_isomer_listed_kj_per_mol": 2.3}
{"isomer": "C#C/C=C/OCc1ccc(C#N)cc1", "delta_h_relative_to_the_lowest_isomer_listed_kj_per_mol": 0.0}

C4H4BN3O2S (±2 kJ/mol)

{"isomer": "C#C[C@@H](B(O)O)c1nnns1", "delta_h_relative_to_the_lowest_isomer_listed_kj_per_mol": 296.3}
{"isomer": "N#Cc1nc(S)c(B(O)O)[nH]1", "delta_h_relative_to_the_lowest_isomer_listed_kj_per_mol": 0.0}

C5H8N4O2 (±2 kJ/mol)

{"isomer": "OCCc1nnncc1NO", "delta_h_relative_to_the_lowest_isomer_listed_kj_per_mol": 345.6}
{"isomer": "CC(=O)CNCc1nnon1", "delta_h_relative_to_the_lowest_isomer_listed_kj_per_mol": 286.9}
{"isomer": "NCOc1cnnc(NO)c1", "delta_h_relative_to_the_lowest_isomer_listed_kj_per_mol": 283.2}
{"isomer": "CN(C)c1n[nH]c(C(=O)O)n1", "delta_h_relative_to_the_lowest_isomer_listed_kj_per_mol": 0.0}

C13H21FN2OS (±1.2 kJ/mol)

{"isomer": "C#CC[C@@]12CNCN[C@@]1(S)CCC[C@@H]2[C@H](F)OC", "delta_h_relative_to_the_lowest_isomer_listed_kj_per_mol": 5.0}
{"isomer": "C#CC[C@@]12CNCN[C@@]1(S)CCC[C@H]2[C@@H](F)OC", "delta_h_relative_to_the_lowest_isomer_listed_kj_per_mol": 4.3}
{"isomer": "C#CC[C@@]12CNCN[C@]1(S)CCC[C@@H]2[C@@H](F)OC", "delta_h_relative_to_the_lowest_isomer_listed_kj_per_mol": 1.2}
{"isomer": "C#CC[C@@]12CNCN[C@]1(S)CCC[C@@H]2[C@H](F)OC", "delta_h_relative_to_the_lowest_isomer_listed_kj_per_mol": 0.0}